Calculated isomers of C5H8O2S (isolated molecules, 298.15 K, ±0.18 kcal/mol)

isomer: relative enthalpy (kcal/mol)
C#C[C@@H](O)C[S@](C)=O: 0.2
C#C[C@@H](O)C[S@@](C)=O: 0.0